Calculated bond dissociation enthalpies (isolated molecules, 298.15 K, ±2 kJ/mol)

N#CC(N)(C=O)CC1CO1

| bond | radicals formed | bond dissociation enthalpy (kJ/mol) |
| --- | --- | --- |
| C-C | N#C[C](N)C=O + [CH2]C1CO1 | 246 |
| C-C | N#C[C](N)CC1CO1 + [CH]=O | 262 |
| C-N | N#C[C](C=O)CC1CO1 + [NH2] | 302 |
| C-C | [C]#N + N[C](C=O)CC1CO1 | 369 |
| C-H | N#CC(N)([C]=O)CC1CO1 + [H] | 381 |
| C-C | [CH2]C(N)(C#N)C=O + [CH]1CO1 | 410 |
| C-H | N#CC(N)([CH]C1CO1)C=O + [H] | 416 |
| N-H | N#CC([NH])(C=O)CC1CO1 + [H] | 432 |
| C-H | N#CC(N)(C=O)CC1[CH]O1 + [H] | 435 |
| C-H | N#CC(N)(C=O)C[C]1CO1 + [H] | 436 |

N#CC(N)(C=O)CCF

| bond | radicals formed | bond dissociation enthalpy (kJ/mol) |
| --- | --- | --- |
| C-C | N#C[C](N)C=O + [CH2]CF | 257 |
| C-C | N#C[C](N)CCF + [CH]=O | 265 |
| C-N | N#C[C](C=O)CCF + [NH2] | 301 |
| C-C | [C]#N + N[C](C=O)CCF | 372 |
| C-H | N#CC(N)([C]=O)CCF + [H] | 384 |
| C-C | [CH2]C(N)(C#N)C=O + [CH2]F | 391 |
| C-H | N#CC(N)(C=O)C[CH]F + [H] | 423 |
| C-H | N#CC(N)([CH]CF)C=O + [H] | 430 |
| N-H | N#CC([NH])(C=O)CCF + [H] | 433 |
| C-F | [CH2]CC(N)(C#N)C=O + [F] | 475 |

N#CC(N)(C=O)Cc1ccc(N)cc1

| bond | radicals formed | bond dissociation enthalpy (kJ/mol) |
| --- | --- | --- |
| C-C | N#C[C](N)C=O + [CH2]c1ccc(N)cc1 | 204 |
| C-C | N#C[C](N)Cc1ccc(N)cc1 + [CH]=O | 267 |
| C-N | N#C[C](C=O)Cc1ccc(N)cc1 + [NH2] | 295 |
| C-H | N#CC(N)([CH]c1ccc(N)cc1)C=O + [H] | 373 |
| C-C | [C]#N + N[C](C=O)Cc1ccc(N)cc1 | 376 |
| C-H | N#CC(N)([C]=O)Cc1ccc(N)cc1 + [H] | 376 |
| N-H | N#CC(N)(C=O)Cc1ccc([NH])cc1 + [H] | 380 |
| N-H | N#CC([NH])(C=O)Cc1ccc(N)cc1 + [H] | 429 |
| C-N | N#CC(N)(C=O)Cc1cc[c]cc1 + [NH2] | 436 |
| C-C | [CH2]C(N)(C#N)C=O + Nc1cc[c]cc1 | 443 |
| C-H | N#CC(N)(C=O)Cc1[c]cc(N)cc1 + [H] | 470 |
| C-H | N#CC(N)(C=O)Cc1c[c]c(N)cc1 + [H] | 473 |

N#CC(N)(CBr)B(O)O

| bond | radicals formed | bond dissociation enthalpy (kJ/mol) |
| --- | --- | --- |
| C-C | N#C[C](N)B(O)O + [CH2]Br | 264 |
| C-Br | [CH2]C(N)(C#N)B(O)O + [Br] | 292 |
| C-N | N#C[C](CBr)B(O)O + [NH2] | 302 |
| C-B | N#C[C](N)CBr + O[B]O | 354 |
| C-C | [C]#N + N[C](CBr)B(O)O | 408 |
| C-H | N#CC(N)([CH]Br)B(O)O + [H] | 418 |
| N-H | N#CC([NH])(CBr)B(O)O + [H] | 429 |
| O-H | N#CC(N)(CBr)B([O])O + [H] | 490 |
| B-O | N#CC(N)([B]O)CBr + [OH] | 636 |